# Bond strengths of COC1CCCOCS1, calculated (isolated molecules, 298.15 K, ±0.5 kcal/mol)

bond: radicals formed | bond dissociation enthalpy (kcal/mol)
- C-O: [CH3] + [O]C1CCCOCS1 | 80.0
- C-O: C[O] + [CH]1CCCOCS1 | 78.7
- C-H: [CH2]OC1CCCOCS1 + [H] | 96.4
- C-H: CO[C]1CCCOCS1 + [H] | 89.8
- C-H: COC1[CH]CCOCS1 + [H] | 96.9
- C-H: COC1C[CH]COCS1 + [H] | 95.8
- C-H: COC1CC[CH]OCS1 + [H] | 91.7
- C-H: COC1CCCO[CH]S1 + [H] | 88.9